## Computed enthalpies of homolysis (isolated molecules, 298.15 K, some bonds left out, ±0.5 kcal/mol)

### C1COC2SCCC2C1

bond,radicals formed,enthalpy of homolysis (kcal/mol)
C-H,[CH]1CC2CCCOC2S1 + [H],91.3
C-H,C1CO[C]2SCCC2C1 + [H],92.3
C-H,[CH]1CCC2CCSC2O1 + [H],96.5
C-H,C1COC2SCC[C]2C1 + [H],97.7
C-H,[CH]1CCOC2SCCC12 + [H],98.1
C-H,[CH]1CSC2OCCCC12 + [H],98.3
C-H,[CH]1COC2SCCC2C1 + [H],100.2

### C1COCCCSC1

bond,radicals formed,enthalpy of homolysis (kcal/mol)
C-H,[CH]1CCOCCCS1 + [H],90.6
C-H,[CH]1COCCCSC1 + [H],95.9
C-H,[CH]1CCSCCCO1 + [H],98.4

### C1COCCOC1

bond,radicals formed,enthalpy of homolysis (kcal/mol)
C-H,[CH]1COCCCO1 + [H],93.2
C-H,[CH]1CCOCCO1 + [H],96.9
C-H,[CH]1COCCOC1 + [H],97.3

### C1COCNC2CCCC2C1

bond,radicals formed,enthalpy of homolysis (kcal/mol)
C-H,C1COCN[C]2CCCC2C1 + [H],91.9
N-H,C1COC[N]C2CCCC2C1 + [H],94.9
C-H,C1COCNC2CCC[C]2C1 + [H],95.1
C-H,[CH]1CCC2CCCC2NCO1 + [H],95.6
C-H,[CH]1NC2CCCC2CCCO1 + [H],95.7
C-H,[CH]1CCC2NCOCCCC12 + [H],96.0
C-H,[CH]1CCC2CCCOCNC12 + [H],96.3
C-H,[CH]1COCNC2CCCC2C1 + [H],96.4
C-H,[CH]1CC2CCCOCNC2C1 + [H],96.5
C-H,[CH]1CCOCNC2CCCC12 + [H],96.5

### C1COc2n[nH]nc2C1

bond,radicals formed,enthalpy of homolysis (kcal/mol)
C-H,[CH]1CCOc2n[nH]nc21 + [H],89.4
C-H,[CH]1CCc2n[nH]nc2O1 + [H],96.6
N-H,C1COC2=N[N]N=C2C1 + [H],98.3
C-H,[CH]1COc2n[nH]nc2C1 + [H],100.3

### C1COc2onnc2C1

bond,radicals formed,enthalpy of homolysis (kcal/mol)
C-H,[CH]1CCc2nnoc2O1 + [H],98.2
C-H,[CH]1COc2onnc2C1 + [H],100.3